# Computed heats of reaction (isolated molecules, 298.15 K, ±0.8 kcal/mol)

reaction,reaction enthalpy (kcal/mol),Gibbs energy of reaction (kcal/mol)
CSc1cccc(NCCO)c1 + ClCl = CSc1cccc(NC(Cl)CO)c1 + Cl,-33.6,-32.8
CSc1cccc(NCCO)c1 + ClCl = CSc1cccc(NCC(O)Cl)c1 + Cl,-33.8,-33.1
CSc1cccc(NCCO)c1 + O[N+](=O)[O-] = CSc1ccc([N+](=O)[O-])c(NCCO)c1 + O,-32.6,-31.2
CSc1cccc(NCCO)c1 = C=CNc1cccc(SC)c1 + O,5.3,-6.7
CSc1cccc(NCCO)c1 + ClCl = CSc1cccc(NCCO)c1Cl + Cl,-28.5,-27.8
CSc1cccc(NCCO)c1 + ClCl = CSc1cc(Cl)cc(NCCO)c1 + Cl,-30.0,-29.8
CSc1cccc(NCCO)c1 + C = CCO + CNc1cccc(SC)c1,6.1,3.3
CSc1cccc(NCCO)c1 + OO = CS(=O)c1cccc(NCCO)c1 + O,-51.3,-50.2